## Calculated reaction thermochemistry (gas phase, 298.15 K, from a machine-learned potential, ±0.6 kcal/mol)

reaction	type	heat of reaction (kcal/mol)	Gibbs energy of reaction (kcal/mol)	log10 K
NC(=O)N1CCC(O)C1 ⇌ NC(=O)N1C=CCC1 + O	loss of water	8.3	-3.4	2.5
NC(=O)N1CCC(O)C1 + ClCl ⇌ NC(=O)N1CC(O)C(Cl)C1 + Cl	chlorination of a saturated carbon	-30.1	-29.4	21.5
NC(=O)N1CCC(O)C1 + ClCl ⇌ NC(=O)N1CC(O)CC1Cl + Cl	chlorination of a saturated carbon	-33.4	-32.7	24.0
NC(=O)N1CCC(O)C1 ⇌ NC(=O)N1CCC(=O)C1 + [H][H]	loss of hydrogen from the alcohol	15.5	6.4	-4.7
NC(=O)N1CCC(O)C1 + O ⇌ N + O=C(O)N1CCC(O)C1	hydrolysis of the C(=O)-N bond	-0.9	-1.0	0.7
NC(=O)N1CCC(O)C1 ⇌ NC(=O)N1CC=CC1 + O	loss of water	9.8	-1.8	1.3